Deprotonation enthalpies of NCC(O)O, calculated (gas phase, 298.15 K, from a machine-learned potential, ±1.7 kJ/mol)

{"ion_formed": "NCC([O-])O", "atom": "O", "deprotonation_enthalpy_kj_per_mol": 1516}